# Computed electron affinities of radicals (gas phase, 298.15 K, ±0.5 kcal/mol)

radical	anion	electron affinity (kcal/mol)
CC1C[N]c2ocnc21	CC1C[N-]c2ocnc21	30.7
[C]#CCCCCN(C)C	[C-]#CCCCCN(C)C	67.7
COC(=O)[CH]C(=O)Br	COC(=O)[CH-]C(=O)Br	83.5